Calculated bonds broken and formed (isolated molecules, 298.15 K, bond dissociation enthalpies in kJ/mol, ±2 kJ/mol):

C#CCN(C)C(=O)CCCl + hydrogen ([H][H]) → C#CCNC + O=CCCCl
Broken: N-C in C#CCN(C)C(=O)CCCl 386.6, H-H in hydrogen ([H][H]) 435.4
Formed: N-H in C#CCNC 402.2, C-H in O=CCCCl 375.1
ΔH = 822.0 - 777.3 = 44.7 kJ/mol

CC(CS)CC#N + methane (C) → acetonitrile (CC#N) + CC(C)CS
Broken: C-C in CC(CS)CC#N 512.0, C-H in methane (C) 438.0
Formed: C-C in acetonitrile (CC#N) 511.7, C-H in CC(C)CS 426.5
ΔH = 950.0 - 938.2 = 11.8 kJ/mol